Tautomers, calculated (isolated molecules, 298.15 K, from a machine-learned potential, ±3 kJ/mol)

tautomer A	tautomer B	ΔH (A to B) (kJ/mol)	ΔG (A to B) (kJ/mol)
O=C1OC(C(F)(F)F)CC1c1ccccc1	OC1=C(c2ccccc2)CC(C(F)(F)F)O1	75.6	74.8
O=C1OC(C2CC2)CC1C1CC1	OC1=C(C2CC2)CC(C2CC2)O1	98.6	97.2